Calculated reaction thermochemistry (isolated molecules, 298.15 K, from a machine-learned potential, ±4 kJ/mol):

reaction	heat of reaction (kJ/mol)	Gibbs energy of reaction (kJ/mol)
COP(=O)(OCCl)Oc1ncccc1C(N)=O + Cl -> COP(=O)(OC)Oc1ncccc1C(N)=O + ClCl	123	120
COP(=O)(OC)Oc1nccc([N+](=O)[O-])c1C(N)=O + O -> COP(=O)(OC)Oc1ncccc1C(N)=O + O[N+](=O)[O-]	97	90
CO + COP(=O)(O)Oc1ncccc1C(N)=O -> COP(=O)(OC)Oc1ncccc1C(N)=O + O	0	5
COP(=O)(OC)Oc1nccc(Cl)c1C(N)=O + Cl -> COP(=O)(OC)Oc1ncccc1C(N)=O + ClCl	113	110
COP(=O)(OC)Oc1nc([N+](=O)[O-])ccc1Cl + O -> COP(=O)(OC)Oc1ncccc1Cl + O[N+](=O)[O-]	119	111
COP(=O)(OCCl)Oc1ncccc1Cl + Cl -> COP(=O)(OC)Oc1ncccc1Cl + ClCl	118	112
CO + COP(=O)(O)Oc1ncccc1Cl -> COP(=O)(OC)Oc1ncccc1Cl + O	-2	-1
COP(=O)(O)OC + Oc1ncccc1Cl -> COP(=O)(OC)Oc1ncccc1Cl + O	20	28
COP(=O)(OC)c1ncc(Cl)cc1C(C)C + Cl -> COP(=O)(OC)c1ncccc1C(C)C + ClCl	121	118
CO + COP(=O)(O)c1ncccc1C(C)C -> COP(=O)(OC)c1ncccc1C(C)C + O	-1	2
COP(=O)(OC)c1nccc([N+](=O)[O-])c1C(C)C + O -> COP(=O)(OC)c1ncccc1C(C)C + O[N+](=O)[O-]	94	86
COP(=O)(OC)c1nc([N+](=O)[O-])ccc1C(C)C + O -> COP(=O)(OC)c1ncccc1C(C)C + O[N+](=O)[O-]	123	117
COP(=O)(OC)c1nccc(Cl)c1N(C)C + Cl -> COP(=O)(OC)c1ncccc1N(C)C + ClCl	114	115
CO + COP(=O)(O)c1ncccc1N(C)C -> COP(=O)(OC)c1ncccc1N(C)C + O	6	7
COP(=O)(OC)c1ncc([N+](=O)[O-])cc1N(C)C + O -> COP(=O)(OC)c1ncccc1N(C)C + O[N+](=O)[O-]	119	113
COP(=O)(OC)c1nccc([N+](=O)[O-])c1N(C)C + O -> COP(=O)(OC)c1ncccc1N(C)C + O[N+](=O)[O-]	98	94